Conformers, computed (gas phase, atoms numbered as in the SMILES, hydrogens last, machine-learned potential, ±0.1 kcal/mol)

**C=C(C)C=C=CCCC#N**

| conformer | shape | energy above the lowest (kcal/mol) |
| --- | --- | --- |
| 1 | C1-C2-C4-C5 178°; C5-C6-C7-C8 2°; C6-C7-C8-C9 71° | 0.00 |
| 2 | C1-C2-C4-C5 -180°; C5-C6-C7-C8 2°; C6-C7-C8-C9 -180° | 0.42 |
| 3 | C1-C2-C4-C5 180°; C5-C6-C7-C8 -112°; C6-C7-C8-C9 -60° | 0.88 |
| 4 | C1-C2-C4-C5 -179°; C5-C6-C7-C8 -117°; C6-C7-C8-C9 -60° | 0.95 |

**C=C(C)C=C=CCCN**

| conformer | shape | energy above the lowest (kcal/mol) |
| --- | --- | --- |
| 1 | C1-C2-C4-C5 -178°; C5-C6-C7-C8 117°; C6-C7-C8-N9 -64°; C7-C8-N9-H21 62° | 0.00 |
| 2 | C1-C2-C4-C5 178°; C5-C6-C7-C8 -3°; C6-C7-C8-N9 67°; C7-C8-N9-H21 -65° | 0.77 |
| 3 | C1-C2-C4-C5 -180°; C5-C6-C7-C8 1°; C6-C7-C8-N9 -179°; C7-C8-N9-H21 -66° | 0.92 |
| 4 | C1-C2-C4-C5 -180°; C5-C6-C7-C8 113°; C6-C7-C8-N9 177°; C7-C8-N9-H21 58° | 1.05 |
| 5 | C1-C2-C4-C5 180°; C5-C6-C7-C8 109°; C6-C7-C8-N9 175°; C7-C8-N9-H21 65° | 1.14 |

**C=C(C)C=C=CCCOC**

| conformer | shape | energy above the lowest (kcal/mol) |
| --- | --- | --- |
| 1 | C1-C2-C4-C5 180°; C5-C6-C7-C8 120°; C6-C7-C8-O9 63°; C7-C8-O9-C10 -179° | 0.00 |
| 2 | C1-C2-C4-C5 -178°; C5-C6-C7-C8 118°; C6-C7-C8-O9 62°; C7-C8-O9-C10 -178° | 0.01 |
| 3 | C1-C2-C4-C5 -180°; C5-C6-C7-C8 -123°; C6-C7-C8-O9 -63°; C7-C8-O9-C10 178° | 0.09 |
| 4 | C1-C2-C4-C5 180°; C5-C6-C7-C8 -1°; C6-C7-C8-O9 179°; C7-C8-O9-C10 178° | 0.17 |
| 5 | C1-C2-C4-C5 -180°; C5-C6-C7-C8 -126°; C6-C7-C8-O9 64°; C7-C8-O9-C10 -179° | 0.99 |

**C=C(C)C=C=CCP(C)C**

| conformer | shape | energy above the lowest (kcal/mol) |
| --- | --- | --- |
| 1 | C1-C2-C4-C5 -178°; C5-C6-C7-P8 122°; C6-C7-P8-C9 -175° | 0.00 |
| 2 | C1-C2-C4-C5 180°; C5-C6-C7-P8 -103°; C6-C7-P8-C9 -46° | 0.28 |
| 3 | C1-C2-C4-C5 179°; C5-C6-C7-P8 -106°; C6-C7-P8-C9 -170° | 1.14 |
| 4 | C1-C2-C4-C5 -25°; C5-C6-C7-P8 103°; C6-C7-P8-C9 -178° | 2.51 |
| 5 | C1-C2-C4-C5 -1°; C5-C6-C7-P8 -114°; C6-C7-P8-C9 75° | 3.13 |

**C=C(C)C=C=CC[SiH3]**

| conformer | shape | energy above the lowest (kcal/mol) |
| --- | --- | --- |
| 1 | C1-C2-C4-C5 -180°; C5-C6-C7-Si8 -106° | 0.00 |
| 2 | C1-C2-C4-C5 179°; C5-C6-C7-Si8 102° | 0.01 |
| 3 | C1-C2-C4-C5 -180°; C5-C6-C7-Si8 106° | 0.25 |
| 4 | C1-C2-C4-C5 7°; C5-C6-C7-Si8 106° | 3.04 |
| 5 | C1-C2-C4-C5 0°; C5-C6-C7-Si8 106° | 3.22 |

**C=C(C)C=C=CCc1ccc(C#N)cc1**

| conformer | shape | energy above the lowest (kcal/mol) |
| --- | --- | --- |
| 1 | C1-C2-C4-C5 179°; C5-C6-C7-C8 -3°; C6-C7-C8-C9 -92° | 0.00 |
| 2 | C1-C2-C4-C5 179°; C5-C6-C7-C8 -112°; C6-C7-C8-C9 -88° | 0.54 |
| 3 | C1-C2-C4-C5 179°; C5-C6-C7-C8 120°; C6-C7-C8-C9 -78° | 0.78 |
| 4 | C1-C2-C4-C5 -179°; C5-C6-C7-C8 -74°; C6-C7-C8-C9 96° | 1.23 |